# Enthalpies of isomers (computed, isolated molecules, 298.15 K)

## C7H4N4O3 (±3 kJ/mol)

| isomer | enthalpy above the lowest of these (kJ/mol) |
| --- | --- |
| N#Cc1cnc(C(N)=O)nc1C(=O)O | 0 |
| COC(=O)c1nnc(C=O)c(C#N)n1 | 277 |
| O=C(Oc1cnon1)c1cnccn1 | 333 |

## C12H14O2S (±1 kJ/mol)

| isomer | enthalpy above the lowest of these (kJ/mol) |
| --- | --- |
| C=C[C@@H](OC)S/C=C\Oc1ccccc1 | 0 |
| C=C[C@@H](OC)S/C=C/Oc1ccccc1 | 3 |

## C8H12O3S (±0.9 kJ/mol)

| isomer | enthalpy above the lowest of these (kJ/mol) |
| --- | --- |
| C=CC[C@@H]1COC(=O)[C@H]1[S@@](C)=O | 0 |
| C=CC[C@@H]1COC(=O)[C@H]1[S@](C)=O | 0 |
| C=CC[C@@H]1COC(=O)[C@@H]1[S@](C)=O | 5 |
| C=CC[C@@H]1COC(=O)[C@@H]1[S@@](C)=O | 6 |